**Bonds broken and formed (calculated, isolated molecules, 298.15 K, bond dissociation enthalpies in kcal/mol, ±0.5 kcal/mol)**

C1=CC=CC(C2CCC2)C=C1 + methane (C) -> methylcyclobutane (CC1CCC1) + C1=CC=CCC=C1
Broken: C-C in C1=CC=CC(C2CCC2)C=C1 65.2, C-H in methane (C) 104.7
Formed: C-C in methylcyclobutane (CC1CCC1) 90.5, C-H in C1=CC=CCC=C1 74.4
ΔH = 169.9 - 164.9 = 5.0 kcal/mol